Acidities, calculated (isolated molecules, 298.15 K, ±0.02 eV)

**N=C(CN)CCC(=O)O**

ion formed: atom | deprotonation enthalpy (eV)
N=C(CN)CCC(=O)[O-]: O | 14.732
N=C(CN)C[CH-]C(=O)O: C | 15.738
N=C(C[NH-])CCC(=O)O: N | 16.019

**OB(O)C1=NOCC1**

[O-]B(O)C1=NOCC1: O | 15.209

**C1CC2CNCOC2O1**

C1CC2C[N-]COC2O1: N | 16.397

**CC(C)S(C)(=O)=O**

[CH2-]S(=O)(=O)C(C)C: C | 15.882
C[C-](C)S(C)(=O)=O: C | 16.119

**C#Cc1ccc(F)cc1 ((4-fluorophenyl)acetylene)**

[C-]#Cc1ccc(F)cc1: C | 16.006